# Geometry, calculated (gas phase, Å, at the energy minimum)

22
C7H11N3S
H -1.7806 0.8758 0.6524
N -0.3808 0.0695 -3.7741
H -1.0600 -1.3859 0.6478
H 0.6114 -0.5591 3.7324
C 0.5910 -0.5433 -1.2847
H -1.3815 1.9194 2.0297
C 0.9419 0.0556 -3.5477
H -2.2041 -0.2219 -2.8764
H 1.5760 0.2963 -4.3910
C 1.4874 -0.2434 -2.3178
N -0.7243 -0.5338 -1.4874
C 0.3885 0.3220 3.1320
H 2.5548 -0.2473 -2.1540
S 1.2588 -0.9600 0.2825
N -0.6136 -0.0082 2.1368
C -0.2618 -1.1356 1.3405
H -0.0016 1.0971 3.7887
H -0.1568 1.5741 0.7926
H 1.3221 0.6857 2.6815
C -1.0008 1.1531 1.3571
C -1.1328 -0.2269 -2.7231
H -0.0332 -1.9833 1.9821
SMILES: CN(C)CSc1ccncn1

39
C12H22FNS2Si
C 0.8488 -1.3840 2.4217
C 0.9686 2.7608 -1.3785
H -1.3881 -3.7291 1.8048
C 2.0116 3.2631 1.0144
H -1.1845 -3.9049 0.0610
C 0.3976 -0.2784 -2.7896
H -2.0568 1.2493 2.2185
H -2.8324 0.6431 -1.3122
H 1.6002 -2.1469 2.6345
C -1.2251 1.3636 1.5050
C -2.6676 1.1548 -0.3648
C 1.0720 -1.6475 -0.6048
H 0.4279 -0.2948 -3.8760
F 2.5191 3.4961 2.1684
H -3.5630 1.0191 0.2614
H -0.4174 0.3634 -2.4548
H 1.8714 -2.3898 -0.5671
H 0.0603 2.1653 -1.2728
C 1.6718 -0.2305 -0.7101
H 0.1853 -1.3224 3.2858
H -2.3633 -0.9620 1.3672
H -0.3157 1.0076 1.9835
C -0.6825 -3.6037 0.9817
H -2.5450 2.2206 -0.5595
H 1.0350 0.4786 -0.1823
S 2.1144 1.9047 -2.5037
S 0.1583 -1.9670 -2.1774
C 1.5359 3.0434 -0.0630
C -1.6357 -0.7997 0.5496
H 1.3671 -0.4295 2.3264
N -1.4706 0.6306 0.2742
H 0.1498 -4.2885 1.1510
H 2.5297 -0.3730 -2.6825
H 2.6625 -0.1904 -0.2586
C 1.7205 0.1644 -2.1835
H -2.0753 -1.2616 -0.3393
H 0.7047 3.6906 -1.8791
H -1.1001 2.4228 1.2847
Si -0.0892 -1.8380 0.8661
SMILES: CN(C)C[Si](C)(C)[C@@H]1C[C@H](SCC#CF)CS1

40
C11H26N2Si
H -2.7567 -1.9603 0.4507
H 1.4101 0.0393 1.2570
H -3.2168 1.4433 -1.0246
H -2.0409 2.0907 1.6710
H -0.4713 3.8433 2.6146
C -2.5515 -1.0984 1.0881
H 2.2781 -3.5731 -1.3047
H 1.1990 -1.1396 -2.7814
H -1.7937 1.2353 -2.0444
H 2.9472 -0.6506 -0.7548
N 2.1374 -1.8452 0.7403
C 0.1438 -0.6345 -0.3326
N -0.0212 2.4316 1.0877
Si -1.4817 0.1497 0.1914
H 0.6529 0.1289 -0.9347
H -1.2787 3.9173 0.2314
H 1.8052 -2.7963 0.8180
C -2.4333 0.7406 -1.3130
H -2.0792 -1.4622 2.0015
C 2.9091 -1.7098 -0.4890
H -2.9157 -0.1004 -1.8141
H 3.1270 -2.5604 -2.4509
C -0.0783 -1.8617 -1.2307
H -3.5116 -0.6583 1.3636
H 3.9377 -2.0169 -0.2879
H -0.2084 -2.7556 -0.6111
H -1.0100 -1.7518 -1.7939
H 0.4126 -1.3263 1.7138
H 0.6852 2.5667 3.0468
H -0.8403 1.0124 2.3579
H 0.4354 3.9811 -0.2305
C -0.3909 3.3084 -0.0065
H 0.7277 -2.8130 -2.9875
H -0.6088 2.7278 -0.9003
C -1.1173 1.5287 1.4326
H 1.1892 3.8827 1.9798
C 1.0225 -0.9180 0.9026
C 1.0478 -2.0801 -2.2429
C 0.3613 3.2250 2.2423
C 2.3771 -2.5401 -1.6555
SMILES: CN(C)C[Si](C)(C)[C@@H]1CCCCNC1

29
C8H15BrClN3Si
H 2.8813 0.8929 -0.9229
C 2.3441 0.3936 -0.1166
H 0.1255 -2.3462 3.1284
H -1.0984 -1.5578 0.4688
H -1.5335 -1.7495 2.9170
N -1.4284 2.7013 -2.1839
H -0.7522 1.1131 2.9612
Si 0.7686 -0.3981 -0.7099
C -1.6820 0.6367 -2.0058
H 2.9881 -0.3889 0.2894
H 0.4805 -2.2302 0.8438
H 0.2277 -2.1509 -2.3830
C -0.3034 2.2446 -1.5988
C 1.1354 -1.6588 -2.0344
H -0.3733 1.3346 1.2525
H -0.4190 -0.9277 4.0319
H 1.8152 -2.4244 -1.6570
N 0.0001 -0.5844 2.0145
C -0.0607 -1.2842 0.7332
N -2.3047 1.7136 -2.4489
Cl -2.4587 -0.8839 -2.1363
C -0.4863 -1.4472 3.0769
H -1.6504 3.6496 -2.4282
H 2.1628 1.1135 0.6802
Br 1.0293 3.4599 -1.1341
H -1.8370 0.4504 1.7187
C -0.3963 0.8732 -1.4451
C -0.7831 0.6373 1.9821
H 1.6088 -1.1821 -2.8937
SMILES: CN(C)C[Si](C)(C)c1c(Cl)n[nH]c1Br

51
C18H28N2OSSi
H -0.8740 -5.3292 0.2260
H -2.9946 -1.6176 -4.3789
C 3.3838 6.1552 2.0750
H 2.9470 5.2159 4.5589
H -0.1013 -4.5254 -1.1584
O 1.2525 4.1302 2.9126
C -0.8479 0.2013 0.2693
H -1.4830 -4.0479 -3.1542
C -2.3846 -4.1611 -2.5203
N 2.4055 2.9564 1.3516
H -1.2596 -3.6463 -0.1487
C -1.8534 -0.6319 -0.2010
C 3.8491 4.8526 4.0672
H 2.3623 1.1436 -0.5543
H 3.2945 2.8327 0.8996
H -0.9814 0.7081 1.2155
C 1.4247 1.2436 -0.0160
H -5.1690 -3.3609 -1.1317
C -0.5346 -1.1643 -2.1206
C -1.0375 -4.6194 -0.5833
H 2.4000 6.5271 2.3539
H -4.1769 -0.7295 -3.4240
H -0.9669 -6.4370 -2.5440
Si -3.0738 -2.4668 -2.0504
H 0.4387 2.3446 1.5295
H 4.4084 4.2644 2.0723
C 0.4758 -0.3327 -1.6569
C 3.5520 4.7208 2.5767
H 4.1216 3.8972 4.5164
H -4.5663 -2.3419 -4.0317
H -2.7514 -0.7444 0.3937
H 1.3872 -0.2212 -2.2313
C 0.3361 0.3718 -0.4567
H -3.1439 -4.6160 -3.1655
C 1.3381 2.1513 0.9647
H -2.7104 -6.7705 -2.4844
C 4.9774 5.8672 4.1939
C 2.2924 3.9196 2.3193
S 4.6832 7.1248 2.9022
C -1.8632 -6.4105 -1.9032
C -3.7693 -1.7224 -3.6178
H -3.9921 -3.1184 0.1505
H -1.7061 -7.0877 -1.0644
H 5.9483 5.4063 4.0215
H 4.9868 6.3499 5.1677
N -2.1414 -5.0746 -1.4081
C -4.4007 -2.6809 -0.7607
H -4.8821 -1.7352 -0.5083
C -1.7262 -1.3365 -1.4060
H -0.3833 -1.6926 -3.0551
H 3.5095 6.2381 0.9977
SMILES: CN(C)C[Si](C)(C)c1ccc(/C=C/NC(=O)[C@@H]2CCSC2)cc1

51
C18H28N2OSSi
C -1.1822 3.8945 2.4174
H 3.1802 3.0213 1.9205
H 3.3768 -3.9379 0.0644
H 0.1900 -0.4736 -2.3343
H -4.2901 2.5236 2.8821
C 2.8439 -0.1051 -0.7677
H 3.8145 -2.4644 -2.7273
C -3.2075 2.5318 3.0113
H -1.8048 -3.9297 -3.5193
C 2.9359 1.0912 -0.0669
N -0.6275 -2.3322 -2.8682
H -2.6353 -2.8423 -2.3867
H -1.6552 1.0145 3.1054
H 3.5063 -0.2670 -1.6091
H -3.1510 4.4773 2.0676
N -0.1827 3.1131 1.9028
H -1.4059 -0.7824 -1.6328
C 1.1601 3.3877 2.1497
C 1.0875 -0.8266 0.6842
H 0.5376 0.5281 2.2493
H 2.2802 -5.0581 -0.7502
C 1.1705 0.3686 1.3857
H -2.0596 3.2813 -0.0880
H -2.3400 -2.3351 -4.0643
H 2.3926 -1.8311 -3.5732
H -3.7780 3.0697 0.2686
H 0.3588 -1.5636 1.0028
H 1.7340 -4.1498 0.6607
C -0.0451 -3.0851 -1.7613
C 2.0871 1.3570 1.0119
C -2.7708 2.8978 0.6413
H -1.2450 -0.4048 -3.3627
C -0.7799 -0.9283 -2.5284
H 2.6569 -3.5666 -3.4731
C -1.9209 -2.8881 -3.2246
H 3.6628 1.8366 -0.3635
C 1.9130 -1.0908 -0.4155
H 1.3114 4.3077 2.6926
C -2.6427 1.1577 2.6679
O -0.9663 4.8178 3.1806
C -2.6068 3.5354 2.0192
Si 1.7583 -2.7063 -1.3519
C 2.3424 -4.0939 -0.2437
H -0.0632 -4.1464 -2.0332
H -0.4304 2.3309 1.3102
H -3.2921 0.3516 2.9985
C 2.1879 2.6337 1.7340
S -2.5067 1.1010 0.8480
H -0.6662 -3.0018 -0.8474
C 2.7543 -2.6291 -2.9242
H -2.9874 2.8100 4.0410
SMILES: CN(C)C[Si](C)(C)c1ccc(/C=C\NC(=O)[C@@H]2CCSC2)cc1